Bonds broken and formed, computed (gas phase, 298.15 K, bond dissociation enthalpies in kcal/mol, ±0.5 kcal/mol):

CC(N=O)C1CC1 + BrBr -> BrC1CC1 + CC(Br)N=O; broken C-C in CC(N=O)C1CC1 68.5, Br-Br in BrBr 46.0; formed C-Br in BrC1CC1 77.5, C-Br in CC(Br)N=O 38.1; ΔH 114.5 - 115.6 = -1.1 kcal/mol